## Tautomers (calculated, isolated molecules, 298.15 K, from a machine-learned potential, ±1.5 kJ/mol)

tautomer A	tautomer B	ΔH (A to B) (kJ/mol)	ΔG (A to B) (kJ/mol)
NC(=O)CC#CCS	NC(O)=CC#CCS	67.2	68.3
NC(=O)CC#CCS	N=C(O)CC#CCS	51.3	52.4
CC(C=O)C[N+](=O)[O-]	CC(=CO)C=[N+]([O-])O	45.0	49.5
CC(C=O)C[N+](=O)[O-]	CC(C=O)C=[N+]([O-])O	50.3	49.7
CC(C=O)C[N+](=O)[O-]	CC(=CO)C[N+](=O)[O-]	22.2	25.6
O=CC(O)C(O)C1CC1	O=C(CO)C(O)C1CC1	-10.8	-11.6
O=CC(O)C(O)C1CC1	OCC(O)C(O)=C1CC1	75.9	75.6
O=CC(O)C(O)C1CC1	OC=C(O)C(O)C1CC1	25.9	25.5
O=CC(O)C(O)C1CC1	OCC(O)=C(O)C1CC1	30.9	30.1
O=C(CF)NCS	OC(CF)=NCS	67.6	67.7
O=C(CF)NCS	OC(=CF)NCS	119.8	120.1
CC(=O)NC(C)C=O	CC(=O)NC(C)=CO	17.9	21.5
CC(=O)NC(C)C=O	CC(=CO)N=C(C)O	73.2	76.1
CC(=O)NC(C)C=O	C=C(O)NC(C)=CO	135.0	140.9
CC(=O)NC(C)C=O	C=C(O)NC(C)C=O	106.6	110.2
CC1CCNC1[N+](=O)[O-]	CC1CCN=C1[NH+]([O-])O	105.6	104.3
CC1CCNC1[N+](=O)[O-]	CC1CCNC1=[N+]([O-])O	42.5	41.6
CC1CCNC1[N+](=O)[O-]	CC1=C([NH+]([O-])O)NCC1	142.4	139.0